Isomers (calculated, gas phase, 298.15 K, ±1.1 kJ/mol)

**C12H13FS**

| isomer | enthalpy above the lowest of these (kJ/mol) |
| --- | --- |
| C=C[C@@H](S/C=C\F)c1ccc(C)cc1 | 0.3 |
| C=C[C@@H](S/C=C/F)c1ccc(C)cc1 | 0.0 |

**C11H16FN3O2S**

| isomer | enthalpy above the lowest of these (kJ/mol) |
| --- | --- |
| CC[C@@H]1Cc2cc(NN)c(F)cc2[C@@H]1S(N)(=O)=O | 5.6 |
| CC[C@@H]1Cc2cc(NN)c(F)cc2[C@H]1S(N)(=O)=O | 0.0 |